## Electron affinities of radicals (computed, gas phase, 298.15 K, ±2 kJ/mol)

radical	anion	electron affinity (kJ/mol)
[NH]CC(CCl)c1ccc(C(F)(F)F)cc1	[NH-]CC(CCl)c1ccc(C(F)(F)F)cc1	149.6
CN(C)C1N[C]1C=O	CN(C)C1N[C-]1C=O	159.5
O=C(O)[C]1CCC(F)CC1	O=C(O)[C-]1CCC(F)CC1	172.7
CN(C)C1[N]C1C=O	CN(C)C1[N-]C1C=O	188.9
COC(=O)N1CC[C](C=O)CC1=O	COC(=O)N1CC[C-](C=O)CC1=O	204.3
O=C1[CH]C(CCO)N1	O=C1[CH-]C(CCO)N1	206.0
COC(=O)N1CCC(C=O)[CH]C1=O	COC(=O)N1CCC(C=O)[CH-]C1=O	236.3
[CH2]S(=O)(=O)OC(C)C=C	C=CC(C)OS([CH2-])(=O)=O	239.0
CCc1cc(Br)nc([S])n1	CCc1cc(Br)nc([S-])n1	296.0
[O]C(O)(CCl)CC1CO1	[O-]C(O)(CCl)CC1CO1	305.2
O=C1CC(CCO)[N]1	O=C1CC(CCO)[N-]1	312.9
[O]C(=O)C1CCC(F)CC1	O=C([O-])C1CCC(F)CC1	345.4
O=C1C=C(Cl)[N]C(=O)N1	O=c1cc(Cl)[n-]c(=O)[nH]1	371.6
O=C1C=C(Cl)NC(=O)[N]1	O=c1cc(Cl)[nH]c(=O)[n-]1	406.0